Conformers, computed (isolated molecules, atoms numbered as in the SMILES, hydrogens last, machine-learned potential, ±0.1 kcal/mol):

FC(F)(F)[C@H]1CC[C@H]2CCC[C@H]2C1:

| conformer | shape | relative energy (kcal/mol) |
| --- | --- | --- |
| 1 | F1-C2-C5-C6 178°; C2 on C5 equatorial; C9 on C8 axial; C11 on C12 equatorial | 0.00 |
| 2 | F1-C2-C5-C6 -65° | 2.70 |
| 3 | F1-C2-C5-C6 174° | 4.98 |

FC(F)(F)[C@H]1CC[C@@H]2CCC[C@@H]2C1:

| conformer | shape | relative energy (kcal/mol) |
| --- | --- | --- |
| 1 | F1-C2-C5-C6 179°; C2 on C5 equatorial; C9 on C8 equatorial; C11 on C12 axial | 0.00 |
| 2 | F1-C2-C5-C6 -64°; C2 on C5 axial; C9 on C8 axial; C11 on C12 equatorial | 2.19 |
| 3 | F1-C2-C5-C6 -67° | 2.81 |
| 4 | F1-C2-C5-C6 54° | 3.35 |

FC(F)(F)[C@H]1CC[C@H]2CCCC[C@@H]2C1:

| conformer | shape | relative energy (kcal/mol) |
| --- | --- | --- |
| 1 | F1-C2-C5-C6 176°; C2 on C5 axial; C9 on C8 equatorial; C12 on C13 equatorial; C7 on C8 equatorial; C14 on C13 equatorial | 0.00 |
| 2 | F1-C2-C5-C6 62° | 3.91 |

FC(F)(F)[C@H]1CC[C@@H]2CCCC[C@H]2C1:

| conformer | shape | relative energy (kcal/mol) |
| --- | --- | --- |
| 1 | F1-C2-C5-C6 178°; C2 on C5 equatorial; C9 on C8 equatorial; C12 on C13 equatorial; C7 on C8 equatorial; C14 on C13 equatorial | 0.00 |
| 2 | F1-C2-C5-C6 179° | 6.40 |
| 3 | F1-C2-C5-C6 -67° | 7.50 |

FC(F)(F)C1CC[C@H]2CCCC[C@@H]2CC1:

| conformer | shape | relative energy (kcal/mol) |
| --- | --- | --- |
| 1 | F1-C2-C5-C6 -174°; C7 on C8 equatorial; C14 on C13 equatorial | 0.00 |
| 2 | F1-C2-C5-C6 179° | 4.12 |
| 3 | F1-C2-C5-C6 61° | 7.36 |
| 4 | F1-C2-C5-C6 -51° | 7.46 |

FC(F)(F)[C@@H]1CC[C@@H]2CCCC[C@@H]2CC1:

| conformer | shape | relative energy (kcal/mol) |
| --- | --- | --- |
| 1 | F1-C2-C5-C6 61°; C7 on C8 axial; C14 on C13 equatorial | 0.00 |
| 2 | F1-C2-C5-C6 -60° | 3.22 |
| 3 | F1-C2-C5-C6 59° | 3.67 |
| 4 | F1-C2-C5-C6 63° | 5.59 |